**Calculated bond strengths (gas phase, 298.15 K, some bonds left out, ±0.5 kcal/mol)**

COC(=O)C1CC1S:

bond  radicals formed                            bond dissociation enthalpy (kcal/mol)
C-H   COC(=O)C1[CH]C1S + [H] (hydrogen atom)     110.2
C-H   COC(=O)[C]1CC1S + [H] (hydrogen atom)      108.0
C-C   CO[C]=O + SC1[CH]C1                        104.2
C-H   COC(=O)C1C[C]1S + [H] (hydrogen atom)      102.9
C-O   C[O] (methoxy radical) + O=[C]C1CC1S       100.8
C-H   [CH2]OC(=O)C1CC1S + [H] (hydrogen atom)    99.4
C-O   [CH3] (methyl radical) + [O]C(=O)C1CC1S    88.4
S-H   COC(=O)C1CC1[S] + [H] (hydrogen atom)      84.1
C-S   COC(=O)C1[CH]C1 + [SH] (sulfanyl radical)  83.8

COC1CC1C(C)=O:

bond  radicals formed                          bond dissociation enthalpy (kcal/mol)
C-H   COC1[CH]C1C(C)=O + [H] (hydrogen atom)   111.0
C-H   COC1C[C]1C(C)=O + [H] (hydrogen atom)    106.8
C-H   CO[C]1CC1C(C)=O + [H] (hydrogen atom)    104.7
C-H   [CH2]OC1CC1C(C)=O + [H] (hydrogen atom)  97.1
C-H   [CH2]C(=O)C1CC1OC + [H] (hydrogen atom)  96.3
C-C   COC1[CH]C1 + C[C]=O (acetyl radical)     96.0
C-O   C[O] (methoxy radical) + CC(=O)C1[CH]C1  95.3
C-C   COC1CC1[C]=O + [CH3] (methyl radical)    85.1

COC1CC1CN:

bond  radicals formed                       bond dissociation enthalpy (kcal/mol)
C-H   COC1[CH]C1CN + [H] (hydrogen atom)    108.8
C-H   COC1C[C]1CN + [H] (hydrogen atom)     106.1
C-H   CO[C]1CC1CN + [H] (hydrogen atom)     102.5
N-H   COC1CC1C[NH] + [H] (hydrogen atom)    99.9
C-H   [CH2]OC1CC1CN + [H] (hydrogen atom)   96.8
C-O   C[O] (methoxy radical) + NCC1[CH]C1   94.4
C-C   COC1[CH]C1 + [CH2]N                   91.7
C-H   COC1CC1[CH]N + [H] (hydrogen atom)    91.2
C-N   [CH2]C1CC1OC + [NH2] (amino radical)  82.6